Geometry, calculated (isolated molecules, Å, at the energy minimum)

Clc1ccc(O[C@@H]2CN[C@H]3CCCC[C@@H]32)[nH]1, C12H17ClN2O

33
Clc1ccc(O[C@@H]2CN[C@H]3CCCC[C@@H]32)[nH]1 C12H17ClN2O
Cl -2.04 5.82 -0.89
C -1.96 4.29 -0.13
C -2.60 3.80 0.97
C -2.15 2.45 1.15
C -1.27 2.19 0.13
O -0.55 1.11 -0.23
C -0.78 -0.05 0.58
C -0.08 0.08 1.95
N 1.11 -0.79 1.88
C 1.35 -1.05 0.46
C 2.18 -2.28 0.16
C 2.18 -2.51 -1.36
C 0.76 -2.61 -1.92
C -0.09 -1.39 -1.57
C -0.06 -1.22 -0.06
N -1.15 3.31 -0.65
H -3.29 4.35 1.58
H -2.45 1.78 1.93
H -1.86 -0.19 0.67
H 0.17 1.13 2.12
H -0.74 -0.24 2.76
H 1.90 -0.36 2.33
H 1.80 -0.19 -0.05
H 1.75 -3.14 0.67
H 3.21 -2.16 0.52
H 2.74 -3.41 -1.60
H 2.70 -1.68 -1.85
H 0.81 -2.74 -3.01
H 0.28 -3.51 -1.52
H -1.12 -1.53 -1.93
H 0.30 -0.50 -2.05
H -0.47 -2.12 0.42
H -0.59 3.38 -1.48

Rotational constants (GHz): 1.191, 0.201, 0.186

Clc1ccc(O[C@@H]2CN[C@H]3CCCC[C@H]32)[nH]1, C12H17ClN2O

33
Clc1ccc(O[C@@H]2CN[C@H]3CCCC[C@H]32)[nH]1 C12H17ClN2O
Cl 2.42 2.23 -3.68
C 0.88 1.50 -3.46
C 0.04 0.92 -4.36
C -1.07 0.43 -3.61
C -0.85 0.75 -2.30
O -1.69 0.54 -1.26
C -1.14 0.41 0.06
C -0.55 1.72 0.61
N 0.90 1.46 0.62
C 1.05 0.06 1.02
C 0.85 -0.16 2.53
C 0.58 -1.62 2.86
C -0.67 -2.10 2.12
C -0.44 -2.01 0.61
C -0.01 -0.63 0.15
N 0.34 1.43 -2.20
H 0.20 0.85 -5.42
H -1.94 -0.08 -3.99
H -2.01 0.11 0.65
H -0.95 1.90 1.61
H -0.80 2.57 -0.01
H 1.40 2.09 1.23
H 2.05 -0.29 0.75
H -0.01 0.43 2.87
H 1.72 0.21 3.06
H 1.43 -2.24 2.57
H 0.45 -1.74 3.94
H -0.92 -3.12 2.40
H -1.52 -1.48 2.41
H -1.34 -2.31 0.06
H 0.34 -2.73 0.34
H 0.41 -0.72 -0.85
H 0.84 1.62 -1.33

Rotational constants (GHz): 0.936, 0.284, 0.253

CC(C)(C)C/C=C/CS(C)(=O)=O, C9H18O2S

30
CC(C)(C)C/C=C/CS(C)(=O)=O C9H18O2S
C 1.28 1.47 2.85
C 0.77 0.44 1.84
C -0.74 0.57 1.72
C 1.14 -0.96 2.34
C 1.45 0.73 0.49
C 1.02 -0.16 -0.63
C 0.47 0.27 -1.77
C 0.07 -0.63 -2.88
S -1.66 -0.50 -3.30
C -2.50 -0.97 -1.82
O -1.93 -1.48 -4.31
O -1.94 0.88 -3.55
H 2.37 1.41 2.95
H 0.84 1.31 3.83
H 1.03 2.49 2.53
H -1.22 0.44 2.69
H -1.03 1.55 1.33
H -1.14 -0.19 1.04
H 2.22 -1.08 2.41
H 0.71 -1.13 3.33
H 0.75 -1.73 1.67
H 1.25 1.77 0.21
H 2.53 0.64 0.63
H 1.18 -1.23 -0.51
H 0.30 1.33 -1.92
H 0.27 -1.68 -2.66
H 0.56 -0.38 -3.83
H -2.21 -1.98 -1.55
H -3.56 -0.94 -2.07
H -2.27 -0.26 -1.04

Rotational constants (GHz): 1.854, 0.326, 0.318

CC(C)(C)C/C=C\CS(C)(=O)=O, C9H18O2S

30
CC(C)(C)C/C=C\CS(C)(=O)=O C9H18O2S
C 1.39 2.49 -1.06
C 1.39 1.37 -0.02
C 0.64 1.83 1.23
C 2.83 1.04 0.36
C 0.74 0.10 -0.59
C -0.66 0.28 -1.10
C -1.79 -0.12 -0.51
C -1.88 -0.85 0.79
S -2.48 -2.52 0.61
C -1.23 -3.30 -0.37
O -2.48 -3.12 1.91
O -3.68 -2.47 -0.17
H 1.88 2.16 -1.98
H 0.37 2.80 -1.31
H 1.92 3.36 -0.68
H 1.10 2.74 1.64
H -0.40 2.06 1.00
H 0.66 1.07 2.01
H 2.87 0.23 1.09
H 3.33 1.91 0.80
H 3.40 0.73 -0.52
H 1.36 -0.26 -1.41
H 0.77 -0.68 0.19
H -0.75 0.80 -2.04
H -2.73 0.07 -1.00
H -0.94 -0.90 1.33
H -2.63 -0.40 1.45
H -0.30 -3.33 0.19
H -1.59 -4.31 -0.55
H -1.12 -2.77 -1.31

Rotational constants (GHz): 1.780, 0.350, 0.341